Computed positions (Å), relaxed molecules. Atoms in no particular order

atom  x (Å)   y (Å)   z (Å)
F1    -0.938  -2.596  -0.392
O2    -0.707  0.364   1.036
C3    0.036   0.137   0.117
H4    1.749   -0.979  0.622
C5    0.862   -1.124  0.000
C6    0.099   -2.331  0.489
H7    1.196   -1.273  -1.027
Br8   0.246   3.818   0.576
H9    -0.333  -2.146  1.470
H10   -1.539  2.223   -0.075
H11   0.741   -3.209  0.521
C12   -0.698  2.623   -0.631
H13   -1.014  3.218   -1.479
S14   0.299   1.273   -1.227

Bonds of each atom but hydrogen, with their lengths:
F1: C6 1.386
O2: C3 1.203
C3: O2 1.203, C5 1.512, S14 1.779
C5: C3 1.512, H4 1.093, C6 1.509, H7 1.090
C6: F1 1.386, C5 1.509, H9 1.088, H11 1.088
Br8: C12 1.943
C12: Br8 1.943, H10 1.085, H13 1.083, S14 1.781
S14: C3 1.779, C12 1.781

Double bond: O2=C3

SMILES: O=C(CCF)SCBr

Atoms in the order of the SMILES: O2, C3, C5, C6, F1, S14, C12, Br8

atom  x (Å)   y (Å)   z (Å)
C1    -1.036  2.623   -3.293
C2    0.084   0.658   -0.376
H3    2.985   1.685   -1.004
C4    -0.765  -1.389  2.259
H5    -0.315  -2.454  -0.919
H6    0.405   -4.488  0.282
H7    1.325   0.489   1.349
C8    0.066   -3.651  2.232
C9    -0.751  -1.347  0.866
C10   -0.324  -2.476  0.164
C11   0.081   -3.621  0.840
C12   -0.611  1.415   -2.514
C13   -1.143  -0.106  0.115
H14   3.264   2.619   1.192
C15   0.901   1.288   0.737
Si16  2.294   2.375   0.105
H17   -1.221  2.341   -4.322
H18   -1.743  -0.376  -0.754
H19   0.248   1.874   1.389
H20   -1.098  -0.522  2.814
H21   0.380   -4.541  2.759
O22   -0.344  1.742   -1.233
H23   -0.379  -2.551  4.020
H24   0.705   -0.011  -0.973
H25   -0.259  3.383   -3.243
H26   -1.736  0.556   0.748
O27   -0.513  0.298   -2.952
C28   -0.361  -2.533  2.939
H29   1.798   3.677   -0.379
H30   -1.937  3.042   -2.850

Bonds of each atom but hydrogen, with their lengths:
C1: C12 1.499, H17 1.083, H25 1.088, H30 1.088
C2: C13 1.527, C15 1.518, O22 1.447, H24 1.091
C4: C9 1.394, H20 1.082, C28 1.391
C8: C11 1.392, H21 1.081, C28 1.390
C9: C4 1.394, C10 1.396, C13 1.503
C10: H5 1.083, C9 1.396, C11 1.390
C11: H6 1.081, C8 1.392, C10 1.390
C12: C1 1.499, O22 1.349, O27 1.204
C13: C2 1.527, C9 1.503, H18 1.090, H26 1.091
C15: C2 1.518, H7 1.092, Si16 1.877, H19 1.093
Si16: H3 1.478, H14 1.477, C15 1.877, H29 1.475
O22: C2 1.447, C12 1.349
O27: C12 1.204
C28: C4 1.391, C8 1.390, H23 1.081

Double bond: C12=O27
Aromatic bonds: C4:C9, C4:C28, C8:C11, C8:C28, C9:C10, C10:C11

SMILES: CC(=O)O[C@@H](C[SiH3])Cc1ccccc1

Atoms in the order of the SMILES: C1, C12, O27, O22, C2, C15, Si16, C13, C9, C4, C28, C8, C11, C10

atom  x (Å)   y (Å)   z (Å)
C1    0.299   -0.166  -0.664
O2    1.600   0.126   4.287
H3    1.409   -0.697  4.754
H4    2.053   1.989   0.328
C5    1.477   -0.154  2.971
C6    -1.419  0.708   -2.126
O7    2.666   0.138   -1.147
H8    1.874   1.963   2.709
C9    -2.331  -0.236  -1.650
H10   -3.957  0.551   -2.572
H11   -1.727  1.412   -2.888
H12   -0.302  -1.807  0.575
H13   0.578   1.472   -2.019
C14   -0.122  0.741   -1.636
N15   -3.616  -0.315  -2.190
C16   1.747   1.043   2.157
H17   1.928   -1.044  0.398
H18   2.538   -0.532  -1.823
C19   1.850   1.046   0.823
H20   -4.296  -0.734  -1.577
C21   1.709   -0.111  -0.118
O22   1.178   -1.255  2.577
C23   -0.613  -1.107  -0.189
H24   -2.607  -1.887  -0.305
C25   -1.913  -1.144  -0.676

Bonds of each atom but hydrogen, with their lengths:
C1: C14 1.395, C21 1.513, C23 1.394
O2: H3 0.965, C5 1.351
C5: O2 1.351, C16 1.473, O22 1.207
C6: C9 1.396, H11 1.082, C14 1.387
O7: H18 0.960, C21 1.427
C9: C6 1.396, N15 1.396, C25 1.396
C14: C1 1.395, C6 1.387, H13 1.082
N15: C9 1.396, H10 1.006, H20 1.007
C16: C5 1.473, H8 1.080, C19 1.338
C19: H4 1.084, C16 1.338, C21 1.498
C21: C1 1.513, O7 1.427, H17 1.088, C19 1.498
O22: C5 1.207
C23: C1 1.394, H12 1.082, C25 1.389
C25: C9 1.396, C23 1.389, H24 1.082

Double bonds: C5=O22, C16=C19
Aromatic bonds: C1:C14, C1:C23, C6:C9, C6:C14, C9:C25, C23:C25

SMILES: Nc1ccc([C@@H](O)/C=C\C(=O)O)cc1

Atoms in the order of the SMILES: N15, C9, C25, C23, C1, C21, O7, C19, C16, C5, O22, O2, C14, C6